Calculated conformers (isolated molecules, atoms numbered as in the SMILES, hydrogens last, from a machine-learned potential, ±0.4 kJ/mol):

C1CS[C@H]2CCCNC[C@H]2[C@H](CNC2CCOCC2)C1:

conformer: shape | energy above the lowest (kJ/mol)
- 1: C10-C11-C12-N13 164°; C11-C12-N13-C14 175°; C12-N13-C14-C15 -174°; N13 on C14 equatorial | 0.00
- 2: C10-C11-C12-N13 72°; C11-C12-N13-C14 -167°; C12-N13-C14-C15 -69°; N13 on C14 equatorial | 1.59
- 3: C10-C11-C12-N13 162°; C11-C12-N13-C14 171°; C12-N13-C14-C15 50°; N13 on C14 equatorial | 5.65
- 4: C10-C11-C12-N13 156°; C11-C12-N13-C14 175°; C12-N13-C14-C15 -166°; N13 on C14 equatorial | 9.84
- 5: C10-C11-C12-N13 133°; C11-C12-N13-C14 68°; C12-N13-C14-C15 -171°; N13 on C14 equatorial | 12.29

C1CS[C@H]2CCCNC[C@H]2[C@@H](CNC2CCOCC2)C1:

- 1: C10-C11-C12-N13 -52°; C11-C12-N13-C14 -50°; C12-N13-C14-C15 -65°; N13 on C14 equatorial | 0.00
- 2: C10-C11-C12-N13 59°; C11-C12-N13-C14 173°; C12-N13-C14-C15 -78°; N13 on C14 equatorial | 1.93
- 3: C10-C11-C12-N13 -53°; C11-C12-N13-C14 114°; C12-N13-C14-C15 -167°; N13 on C14 equatorial | 3.23
- 4: C10-C11-C12-N13 -168°; C11-C12-N13-C14 170°; C12-N13-C14-C15 -175°; N13 on C14 equatorial | 8.59
- 5: C10-C11-C12-N13 57°; C11-C12-N13-C14 161°; C12-N13-C14-C15 68°; N13 on C14 equatorial | 10.79

C1CS[C@H]2CCCNC[C@@H]2[C@H](CNC2CCOCC2)C1:

- 1: C10-C11-C12-N13 -63°; C11-C12-N13-C14 -160°; C12-N13-C14-C15 82°; hydrogen bond N13-H···N8 2.19 Å | 0.00
- 2: C10-C11-C12-N13 179°; C11-C12-N13-C14 -173°; C12-N13-C14-C15 80°; N13 on C14 axial | 4.90
- 3: C10-C11-C12-N13 166°; C11-C12-N13-C14 -179°; C12-N13-C14-C15 -79° | 7.46
- 4: C10-C11-C12-N13 54°; C11-C12-N13-C14 75°; C12-N13-C14-C15 -98° | 9.36
- 5: C10-C11-C12-N13 -54°; C11-C12-N13-C14 -176°; C12-N13-C14-C15 81°; N13 on C14 axial | 9.52

C1CS[C@H]2CCCNC[C@@H]2[C@@H](CNC2CCOCC2)C1:

- 1: C10-C11-C12-N13 -58°; C11-C12-N13-C14 179°; C12-N13-C14-C15 173° | 0.00
- 2: C10-C11-C12-N13 -55°; C11-C12-N13-C14 175°; C12-N13-C14-C15 68° | 1.81
- 3: C10-C11-C12-N13 -179°; C11-C12-N13-C14 109°; C12-N13-C14-C15 -66°; N13 on C14 axial | 5.79
- 4: C10-C11-C12-N13 -63°; C11-C12-N13-C14 -67°; C12-N13-C14-C15 172° | 8.15
- 5: C10-C11-C12-N13 -158°; C11-C12-N13-C14 -177°; C12-N13-C14-C15 -76°; N13 on C14 axial | 10.68

C1CS[C@H]2CCCSC[C@H]2C1:

- 1: C5 on C4 axial; C9 on C10 equatorial | 0.00
- 2: C5 on C4 axial; C9 on C10 equatorial | 5.79
- 3: differs in other angles | 20.36
- 4: differs in other angles | 23.95

C1CS[C@H]2CCNCC[C@H]2C1:

- 1: C5 on C4 axial; C9 on C10 equatorial | 0.00
- 2: C5 on C4 equatorial; C9 on C10 axial | 0.82
- 3: differs in other angles | 12.14
- 4: differs in other angles | 15.79
- 5: differs in other angles | 20.23